**Effects of one substituent (calculated, gas phase, 298.15 K, ±0.5 kcal/mol)**

Bond dissociation enthalpy

substituent: molecule; product; bond dissociation enthalpy (kcal/mol)
- acetamido: COC(O)(CNC(C)=O)C(F)F; C[O] + CC(=O)NC[C](O)C(F)F; 85.7
- H: COC(C)(O)C(F)F; C[O] + C[C](O)C(F)F; 87.7
- formyl: COC(O)(CC=O)C(F)F; C[O] + O=CC[C](O)C(F)F; 86.6
- methylsulfonyl: COC(O)(CS(C)(=O)=O)C(F)F; C[O] + CS(=O)(=O)C[C](O)C(F)F; 85.8
- cyanomethyl: COC(O)(CCC#N)C(F)F; C[O] + N#CCC[C](O)C(F)F; 87.9
- carboxy: COC(O)(CC(=O)O)C(F)F; C[O] + O=C(O)C[C](O)C(F)F; 85.7

Deprotonation enthalpy

substituent: molecule; product; deprotonation enthalpy (kcal/mol)
- acetyl: CC(=O)CN(C)C(=O)Cc1ccccc1; CC(=O)[CH-]N(C)C(=O)Cc1ccccc1; 349.3
- methoxycarbonyl: COC(=O)CN(C)C(=O)Cc1ccccc1; COC(=O)[CH-]N(C)C(=O)Cc1ccccc1; 355.2
- nitro: CN(C[N+](=O)[O-])C(=O)Cc1ccccc1; CN([CH-][N+](=O)[O-])C(=O)Cc1ccccc1; 342.1
- methylsulfonyl: CN(CS(C)(=O)=O)C(=O)Cc1ccccc1; CN([CH-]S(C)(=O)=O)C(=O)Cc1ccccc1; 354.7
- carboxy: CN(CC(=O)O)C(=O)Cc1ccccc1; CN([CH-]C(=O)O)C(=O)Cc1ccccc1; 352.0
- carbamoyl: CN(CC(N)=O)C(=O)Cc1ccccc1; CN([CH-]C(N)=O)C(=O)Cc1ccccc1; 358.8
- formyl: CN(CC=O)C(=O)Cc1ccccc1; CN([CH-]C=O)C(=O)Cc1ccccc1; 348.4
- cyano: CN(CC#N)C(=O)Cc1ccccc1; CN([CH-]C#N)C(=O)Cc1ccccc1; 355.0

Proton affinity

substituent: molecule; product; proton affinity (kcal/mol)
- methylthio: C#Cc1cnc(SC)cn1; C#Cc1c[nH+]c(SC)cn1; 212.0
- nitro: C#Cc1cnc([N+](=O)[O-])cn1; C#Cc1c[nH+]c([N+](=O)[O-])cn1; 196.7
- cyclopropyl: C#Cc1cnc(C2CC2)cn1; C#Cc1c[nH+]c(C2CC2)cn1; 215.0
- aminomethyl: C#Cc1cnc(CN)cn1; C#Cc1c[nH+]c(CN)cn1; 222.5
- benzyl: C#Cc1cnc(Cc2ccccc2)cn1; C#Cc1c[nH+]c(Cc2ccccc2)cn1; 220.0
- phenyl: C#Cc1cnc(-c2ccccc2)cn1; C#Cc1c[nH+]c(-c2ccccc2)cn1; 216.7
- ethynyl: C#Cc1cnc(C#C)cn1; C#Cc1c[nH+]c(C#C)cn1; 210.4
- isopropyl: C#Cc1cnc(C(C)C)cn1; C#Cc1c[nH+]c(C(C)C)cn1; 215.4
- vinyl: C#Cc1cnc(C=C)cn1; C#Cc1c[nH+]c(C=C)cn1; 212.8
- cyano: C#Cc1cnc(C#N)cn1; C#Cc1c[nH+]c(C#N)cn1; 196.5
- methylsulfonyl: C#Cc1cnc(S(C)(=O)=O)cn1; C#Cc1c[nH+]c(S(C)(=O)=O)cn1; 204.4
- hydroxy: C#Cc1cnc(O)cn1; C#Cc1c[nH+]c(O)cn1; 205.5
- formyl: C#Cc1cnc(C=O)cn1; C#Cc1c[nH+]c(C=O)cn1; 206.3
- dimethylamino: C#Cc1cnc(N(C)C)cn1; C#Cc1c[nH+]c(N(C)C)cn1; 221.1
- trifluoromethyl: C#Cc1cnc(C(F)(F)F)cn1; C#Cc1c[nH+]c(C(F)(F)F)cn1; 199.8
- chloro: C#Cc1cnc(Cl)cn1; C#Cc1c[nH+]c(Cl)cn1; 203.3
- acetyl: C#Cc1cnc(C(C)=O)cn1; C#Cc1c[nH+]c(C(C)=O)cn1; 210.8
- methoxycarbonyl: C#Cc1cnc(C(=O)OC)cn1; C#Cc1c[nH+]c(C(=O)OC)cn1; 213.6
- fluoro: C#Cc1cnc(F)cn1; C#Cc1c[nH+]c(F)cn1; 198.0
- carbamoyl: C#Cc1cnc(C(N)=O)cn1; C#Cc1c[nH+]c(C(N)=O)cn1; 209.2